Bond lengths and angles (calculated, gas phase, atoms numbered as in the SMILES, hydrogens last)

COC(=O)CCC(=O)c1ccc(C#N)cc1

bond     length (Å)
C1-O2    1.432
O2-C3    1.338
C3=O4    1.205
C3-C5    1.507
C5-C6    1.515
C6-C7    1.513
C7=O8    1.213
C7-C9    1.497
C9:C10   1.395
C10:C11  1.388
C11:C12  1.395
C12-C13  1.435
C13#N14  1.158
C12:C15  1.398
C15:C16  1.384
C16:C9   1.396

angle        value (degrees)
C1-O2-C3     114.5
O2-C3-O4     123.8
O2-C3-C5     111.4
O4-C3-C5     124.8
C3-C5-C6     111.1
C5-C6-C7     111.5
C6-C7-O8     121.1
C6-C7-C9     118.6
O8-C7-C9     120.3
C7-C9-C10    122.2
C7-C9-C16    118.1
C10-C9-C16   119.7
C9-C10-C11   120.4
C10-C11-C12  119.5

COCC(=O)CCC(=O)C(=O)O

bond     length (Å)
C1-O2    1.415
O2-C3    1.408
C3-C4    1.516
C4=O5    1.210
C4-C6    1.510
C6-C7    1.541
C7-C8    1.498
C8=O9    1.213
C8-C10   1.536
C10=O11  1.198
C10-O12  1.333

angle        value (degrees)
C1-O2-C3     111.3
O2-C3-C4     110.2
C3-C4-O5     119.4
C3-C4-C6     118.2
O5-C4-C6     122.3
C4-C6-C7     111.5
C6-C7-C8     114.0
C7-C8-O9     124.8
C7-C8-C10    117.1
O9-C8-C10    118.0
C8-C10-O11   123.2
C8-C10-O12   112.6
O11-C10-O12  124.1